Calculated conformers (gas phase, atoms numbered as in the SMILES, hydrogens last, ±0.1 kcal/mol):

C=C(C)/C=C/C(=O)Cc1ccc(F)cc1

conformer  shape                                                                    ΔE (kcal/mol)
1          C1-C2-C4-C5 178°; C4-C5-C6-O7 177°; C5-C6-C8-C9 78°; C6-C8-C9-C10 52°    0.00
2          C1-C2-C4-C5 -180°; C4-C5-C6-O7 -3°; C5-C6-C8-C9 65°; C6-C8-C9-C10 61°    0.00
3          C1-C2-C4-C5 -179°; C4-C5-C6-O7 1°; C5-C6-C8-C9 67°; C6-C8-C9-C10 65°     0.02
4          C1-C2-C4-C5 180°; C4-C5-C6-O7 180°; C5-C6-C8-C9 180°; C6-C8-C9-C10 -89°  1.00

C=C(C)/C=C\C(=O)Cc1ccc(F)cc1

conformer  shape                                                                    ΔE (kcal/mol)
1          C1-C2-C4-C5 -174°; C4-C5-C6-O7 50°; C5-C6-C8-C9 87°; C6-C8-C9-C10 82°    0.00
2          C1-C2-C4-C5 -176°; C4-C5-C6-O7 52°; C5-C6-C8-C9 85°; C6-C8-C9-C10 88°    0.01
3          C1-C2-C4-C5 172°; C4-C5-C6-O7 -37°; C5-C6-C8-C9 72°; C6-C8-C9-C10 61°    0.57
4          C1-C2-C4-C5 44°; C4-C5-C6-O7 -131°; C5-C6-C8-C9 79°; C6-C8-C9-C10 -111°  1.08

NCc1ccc(Br)nn1

conformer  shape                                ΔE (kcal/mol)
1          H10-N1-C2-C3 -168°; N1-C2-C3-C4 38°  0.00
2          H10-N1-C2-C3 58°; N1-C2-C3-C4 180°   0.75
3          H10-N1-C2-C3 57°; N1-C2-C3-C4 101°   0.89

CCO[C@@H]1CCC[C@@H]2C[C@H](C)C[C@@H]2[C@@H](S(N)(=O)=O)C1

conformer  shape                                                                                                              ΔE (kcal/mol)
1          C1-C2-O3-C4 -173°; C2-O3-C4-C5 -72°; C13-C14-S15-N16 -179°; C14-S15-N16-H43 -45°; hydrogen bond N16-H···O3 2.09 Å  0.00
2          C1-C2-O3-C4 177°; C2-O3-C4-C5 -80°; C13-C14-S15-N16 176°; C14-S15-N16-H43 127°                                     0.84
3          C1-C2-O3-C4 -177°; C2-O3-C4-C5 -157°; C13-C14-S15-N16 -80°; C14-S15-N16-H43 -115°                                  1.32
4          C1-C2-O3-C4 177°; C2-O3-C4-C5 -80°; C13-C14-S15-N16 -73°; C14-S15-N16-H43 109°                                     1.72
5          C1-C2-O3-C4 84°; C2-O3-C4-C5 -152°; C13-C14-S15-N16 176°; C14-S15-N16-H43 -108°                                    2.32

CCO[C@@H]1CCC[C@@H]2C[C@H](C)C[C@H]2[C@@H](S(N)(=O)=O)C1

conformer  shape                                                                             ΔE (kcal/mol)
1          C1-C2-O3-C4 179°; C2-O3-C4-C5 -162°; C13-C14-S15-N16 -50°; C14-S15-N16-H43 -118°  0.00
2          C1-C2-O3-C4 176°; C2-O3-C4-C5 -163°; C13-C14-S15-N16 -77°; C14-S15-N16-H43 -124°  0.25
3          C1-C2-O3-C4 -179°; C2-O3-C4-C5 -80°; C13-C14-S15-N16 -49°; C14-S15-N16-H43 -121°  0.62
4          C1-C2-O3-C4 -83°; C2-O3-C4-C5 -82°; C13-C14-S15-N16 79°; C14-S15-N16-H43 -116°    1.00
5          C1-C2-O3-C4 -173°; C2-O3-C4-C5 -67°; C13-C14-S15-N16 -80°; C14-S15-N16-H43 -118°  1.07

CCO[C@@H]1CCC[C@H]2C[C@@H](C)C[C@@H]2[C@H](S(N)(=O)=O)C1

conformer  shape                                                                             ΔE (kcal/mol)
1          C1-C2-O3-C4 -177°; C2-O3-C4-C5 -81°; C13-C14-S15-N16 166°; C14-S15-N16-H43 123°   0.00
2          C1-C2-O3-C4 84°; C2-O3-C4-C5 -148°; C13-C14-S15-N16 -77°; C14-S15-N16-H43 -128°   0.63
3          C1-C2-O3-C4 180°; C2-O3-C4-C5 -85°; C13-C14-S15-N16 49°; C14-S15-N16-H43 -115°    0.88
4          C1-C2-O3-C4 -179°; C2-O3-C4-C5 -82°; C13-C14-S15-N16 168°; C14-S15-N16-H43 -110°  1.43
5          C1-C2-O3-C4 169°; C2-O3-C4-C5 -166°; C13-C14-S15-N16 -76°; C14-S15-N16-H43 107°   1.78